Calculated conformers of O=C(O)[C@@H]1CCC[C@H]1COCc1ccc(C#CCO)[nH]1 (isolated molecules, atoms numbered as in the SMILES, hydrogens last, machine-learned potential, ±0.004 eV)

conformer: shape | relative energy (eV)
1: O1-C2-O3-H21 4°; O1-C2-C4-C5 58°; C7-C8-C9-O10 66°; C8-C9-O10-C11 174°; C9-O10-C11-C12 -66° | 0.000
2: O1-C2-O3-H21 177°; O1-C2-C4-C5 1°; C7-C8-C9-O10 174°; C8-C9-O10-C11 179°; C9-O10-C11-C12 -68°; hydrogen bond O3-H···O10 1.80 Å | 0.095
3: O1-C2-O3-H21 0°; O1-C2-C4-C5 94°; C7-C8-C9-O10 173°; C8-C9-O10-C11 76°; C9-O10-C11-C12 64° | 0.103
4: O1-C2-O3-H21 0°; O1-C2-C4-C5 77°; C7-C8-C9-O10 175°; C8-C9-O10-C11 178°; C9-O10-C11-C12 -68° | 0.117
5: O1-C2-O3-H21 4°; O1-C2-C4-C5 68°; C7-C8-C9-O10 169°; C8-C9-O10-C11 78°; C9-O10-C11-C12 -172° | 0.121